## Conformers (calculated, isolated molecules, atoms numbered as in the SMILES, hydrogens last, ±0.4 kJ/mol)

### C=C/C=C(\C(N)=O)C(=O)c1ccco1

conformer: shape | relative energy (kJ/mol)
1: C1-C2-C3-C4 178°; C3-C4-C5-N6 -149°; C4-C5-N6-H19 -5°; C3-C4-C8-O9 142°; C4-C8-C10-C11 168°; hydrogen bond N6-H···O9 1.93 Å | 0.00
2: C1-C2-C3-C4 -178°; C3-C4-C5-N6 135°; C4-C5-N6-H19 -11°; C3-C4-C8-O9 -35°; C4-C8-C10-C11 172° | 15.32
3: C1-C2-C3-C4 -179°; C3-C4-C5-N6 121°; C4-C5-N6-H19 -5°; C3-C4-C8-O9 -34°; C4-C8-C10-C11 -12° | 15.45
4: C1-C2-C3-C4 177°; C3-C4-C5-N6 -37°; C4-C5-N6-H19 -168°; C3-C4-C8-O9 73°; C4-C8-C10-C11 -172° | 29.84

### CP(C)[C@]1(F)C[C@H](NO)[C@@]1(S)Oc1nc(Cl)n[nH]1

1: C1-P2-C4-F5 53°; C6-C7-N8-O9 171°; C7-N8-O9-H29 53°; C7-C10-S11-H30 69°; C7-C10-O12-C13 -72°; hydrogen bond O9-H···N14 1.92 Å | 0.00
2: C1-P2-C4-F5 -47°; C6-C7-N8-O9 71°; C7-N8-O9-H29 -126°; C7-C10-S11-H30 -160°; C7-C10-O12-C13 -58°; hydrogen bond N8-H···N14 2.25 Å | 5.74
3: C1-P2-C4-F5 142°; C6-C7-N8-O9 69°; C7-N8-O9-H29 -126°; C7-C10-S11-H30 22°; C7-C10-O12-C13 -63°; hydrogen bond N8-H···N14 2.25 Å | 8.96
4: C1-P2-C4-F5 78°; C6-C7-N8-O9 -17°; C7-N8-O9-H29 -109°; C7-C10-S11-H30 -149°; C7-C10-O12-C13 170° | 10.52
5: C1-P2-C4-F5 -47°; C6-C7-N8-O9 -40°; C7-N8-O9-H29 -57°; C7-C10-S11-H30 69°; C7-C10-O12-C13 -61° | 11.23